Bonds broken and formed (computed, gas phase, 298.15 K, bond dissociation enthalpies in kJ/mol, from a machine-learned potential, ±2 kJ/mol)

C#CC1C=C1Oc1ccccc1 + CCl -> C#CC + ClC1C=C1Oc1ccccc1: ΔH -23 kJ/mol
  broken: C-C in C#CC1C=C1Oc1ccccc1 513, C-Cl in CCl 350
  formed: C-C in C#CC 528, C-Cl in ClC1C=C1Oc1ccccc1 358